Bond lengths and angles (computed, gas phase, atoms numbered as in the SMILES, hydrogens last)

CC(=O)[C@@H]1C[C@H]1S:

| bond | length (Å) |
| --- | --- |
| C1-C2 | 1.504 |
| C2=O3 | 1.214 |
| C2-C4 | 1.487 |
| C4-C5 | 1.511 |
| C5-C6 | 1.487 |
| C6-S7 | 1.776 |
| C6-C4 | 1.517 |

| angle | value (degrees) |
| --- | --- |
| C1-C2-O3 | 122.3 |
| C1-C2-C4 | 116.6 |
| O3-C2-C4 | 121.2 |
| C2-C4-C5 | 117.1 |
| C2-C4-C6 | 116.0 |
| C5-C4-C6 | 58.8 |
| C4-C5-C6 | 60.8 |
| C5-C6-S7 | 117.0 |
| C5-C6-C4 | 60.4 |
| S7-C6-C4 | 119.7 |

CC(=O)[C@@H]1C[C@H]1[N+](=O)[O-]:

| bond | length (Å) |
| --- | --- |
| C1-C2 | 1.501 |
| C2=O3 | 1.212 |
| C2-C4 | 1.495 |
| C4-C5 | 1.505 |
| C5-C6 | 1.484 |
| C6-N7 | 1.465 |
| N7=O8 | 1.220 |
| N7-O9 | 1.223 |
| C6-C4 | 1.509 |

| angle | value (degrees) |
| --- | --- |
| C1-C2-O3 | 123.0 |
| C1-C2-C4 | 116.5 |
| O3-C2-C4 | 120.5 |
| C2-C4-C5 | 117.4 |
| C2-C4-C6 | 115.1 |
| C5-C4-C6 | 59.0 |
| C4-C5-C6 | 60.7 |
| C5-C6-N7 | 117.7 |
| C5-C6-C4 | 60.4 |
| N7-C6-C4 | 116.3 |
| C6-N7-O8 | 116.5 |
| C6-N7-O9 | 118.0 |
| O8-N7-O9 | 125.4 |

CC(=O)[C@@H]1C[C@H]1[SiH3]:

| bond | length (Å) |
| --- | --- |
| C1-C2 | 1.504 |
| C2=O3 | 1.213 |
| C2-C4 | 1.489 |
| C4-C5 | 1.506 |
| C5-C6 | 1.498 |
| C6-Si7 | 1.849 |
| C6-C4 | 1.523 |

| angle | value (degrees) |
| --- | --- |
| C1-C2-O3 | 122.2 |
| C1-C2-C4 | 116.3 |
| O3-C2-C4 | 121.5 |
| C2-C4-C5 | 116.7 |
| C2-C4-C6 | 116.7 |
| C5-C4-C6 | 59.3 |
| C4-C5-C6 | 60.9 |
| C5-C6-Si7 | 120.1 |
| C5-C6-C4 | 59.8 |
| Si7-C6-C4 | 118.6 |

CC(=O)[C@@H]1C[C@@H]1c1ccc(C#N)cc1:

| bond | length (Å) |
| --- | --- |
| C1-C2 | 1.504 |
| C2=O3 | 1.214 |
| C2-C4 | 1.489 |
| C4-C5 | 1.498 |
| C5-C6 | 1.491 |
| C6-C7 | 1.485 |
| C7:C8 | 1.399 |
| C8:C9 | 1.385 |
| C9:C10 | 1.396 |
| C10-C11 | 1.434 |
| C11#N12 | 1.158 |
| C10:C13 | 1.395 |
| C13:C14 | 1.387 |
| C6-C4 | 1.542 |
| C14:C7 | 1.396 |

| angle | value (degrees) |
| --- | --- |
| C1-C2-O3 | 122.1 |
| C1-C2-C4 | 116.0 |
| O3-C2-C4 | 121.8 |
| C2-C4-C5 | 118.7 |
| C2-C4-C6 | 118.0 |
| C5-C4-C6 | 58.7 |
| C4-C5-C6 | 62.1 |
| C5-C6-C7 | 124.7 |
| C5-C6-C4 | 59.2 |
| C7-C6-C4 | 122.3 |
| C6-C7-C8 | 117.9 |
| C6-C7-C14 | 123.5 |
| C8-C7-C14 | 118.6 |
| C7-C8-C9 | 121.3 |

CC(=O)[C@@H]1C[C@H]1c1ccc(C#N)cc1:

| bond | length (Å) |
| --- | --- |
| C1-C2 | 1.504 |
| C2=O3 | 1.214 |
| C2-C4 | 1.489 |
| C4-C5 | 1.505 |
| C5-C6 | 1.492 |
| C6-C7 | 1.480 |
| C7:C8 | 1.396 |
| C8:C9 | 1.387 |
| C9:C10 | 1.395 |
| C10-C11 | 1.434 |
| C11#N12 | 1.158 |
| C10:C13 | 1.397 |
| C13:C14 | 1.385 |
| C6-C4 | 1.524 |
| C14:C7 | 1.398 |

| angle | value (degrees) |
| --- | --- |
| C1-C2-O3 | 122.5 |
| C1-C2-C4 | 116.5 |
| O3-C2-C4 | 121.1 |
| C2-C4-C5 | 117.3 |
| C2-C4-C6 | 116.3 |
| C5-C4-C6 | 59.0 |
| C4-C5-C6 | 61.2 |
| C5-C6-C7 | 121.8 |
| C5-C6-C4 | 59.9 |
| C7-C6-C4 | 119.5 |
| C6-C7-C8 | 119.2 |
| C6-C7-C14 | 122.2 |
| C8-C7-C14 | 118.6 |
| C7-C8-C9 | 121.1 |

CC(=O)[C@@H]1C[C@@H]1c1ccc(Cl)cc1:

| bond | length (Å) |
| --- | --- |
| C1-C2 | 1.505 |
| C2=O3 | 1.214 |
| C2-C4 | 1.488 |
| C4-C5 | 1.498 |
| C5-C6 | 1.491 |
| C6-C7 | 1.485 |
| C7:C8 | 1.397 |
| C8:C9 | 1.388 |
| C9:C10 | 1.388 |
| C10-Cl11 | 1.732 |
| C10:C12 | 1.387 |
| C12:C13 | 1.390 |
| C6-C4 | 1.542 |
| C13:C7 | 1.395 |

| angle | value (degrees) |
| --- | --- |
| C1-C2-O3 | 122.1 |
| C1-C2-C4 | 116.0 |
| O3-C2-C4 | 121.9 |
| C2-C4-C5 | 118.7 |
| C2-C4-C6 | 117.6 |
| C5-C4-C6 | 58.7 |
| C4-C5-C6 | 62.1 |
| C5-C6-C7 | 124.7 |
| C5-C6-C4 | 59.2 |
| C7-C6-C4 | 122.2 |
| C6-C7-C8 | 118.0 |
| C6-C7-C13 | 123.6 |
| C8-C7-C13 | 118.3 |
| C7-C8-C9 | 121.5 |